# Computed reaction enthalpies from bond strengths (isolated molecules, 298.15 K, bond dissociation enthalpies in kJ/mol, ±2 kJ/mol)

CS(=O)(=O)OCB(O)O + F -> OB(O)CF + CS(=O)(=O)O
Broken: C-O in CS(=O)(=O)OCB(O)O 347.9, F-H in F 570.3
Formed: C-F in OB(O)CF 445.4, O-H in CS(=O)(=O)O 452.1
ΔH = 918.2 - 897.5 = 20.7 kJ/mol

CS(=O)(=O)OCC(F)(F)F + CCl -> COS(C)(=O)=O + FC(F)(F)CCl
Broken: O-C in CS(=O)(=O)OCC(F)(F)F 357.0, C-Cl in CCl 349.7
Formed: O-C in COS(C)(=O)=O 359.6, C-Cl in FC(F)(F)CCl 345.5
ΔH = 706.7 - 705.1 = 1.6 kJ/mol

CS(=O)(=O)OCC1CCC1 + BrBr -> CS(=O)(=O)OCBr + BrC1CCC1
Broken: C-C in CS(=O)(=O)OCC1CCC1 384.1, Br-Br in BrBr 192.5
Formed: C-Br in CS(=O)(=O)OCBr 275.7, C-Br in BrC1CCC1 305.6
ΔH = 576.6 - 581.3 = -4.7 kJ/mol